Electron affinities of radicals, computed (gas phase, 298.15 K, machine-learned potential, ±0.02 eV)

| radical | anion | electron affinity (eV) |
| --- | --- | --- |
| C=C[C](N)C(=O)OCC(C)C | C=C[C-](N)C(=O)OCC(C)C | 1.344 |
| C=CC([NH])C(=O)OCC(C)C | C=CC([NH-])C(=O)OCC(C)C | 1.387 |
| C#CCC(C)CNC([CH2])=O | C#CCC(C)CNC([CH2-])=O | 1.623 |
| C[C](C)C(=O)CCC=O | C[C-](C)C(=O)CCC=O | 1.701 |
| COC(=O)[C]1CCC(=O)C(c2ccccc2)C1 | COC(=O)[C-]1CCC(=O)C(c2ccccc2)C1 | 1.967 |
| [CH2]C(=O)Oc1cc(C)[nH]n1 | [CH2-]C(=O)Oc1cc(C)[nH]n1 | 2.010 |
| COC(=O)C1C[CH]C(=O)C(c2ccccc2)C1 | COC(=O)C1C[CH-]C(=O)C(c2ccccc2)C1 | 2.038 |
| Cc1ccc(C2CC[C]2S(C)(=O)=O)cc1 | Cc1ccc(C2CC[C-]2S(C)(=O)=O)cc1 | 2.059 |
| COC(=O)C1CCC(=O)[C](c2ccccc2)C1 | COC(=O)C1CCC(=O)[C-](c2ccccc2)C1 | 2.156 |
| CC(C)C(=O)[CH]CC=O | CC(C)C(=O)[CH-]CC=O | 2.269 |
| CC(C)C(=O)C[CH]C=O | CC(C)C(=O)C[CH-]C=O | 2.272 |
| [CH2]S(=O)(=O)C1CCC1c1ccc(C)cc1 | [CH2-]S(=O)(=O)C1CCC1c1ccc(C)cc1 | 2.389 |
| C#CCC(=O)C=C[CH]C(N)=O | C#CCC(=O)C=C[CH-]C(N)=O | 2.537 |
| [CH2]C(=O)OCC(N)(O)S | [CH2-]C(=O)OCC(N)(O)S | 2.630 |
| CC(=O)OCC(N)(O)[S] | CC(=O)OCC(N)(O)[S-] | 2.678 |
| C#C[CH]C(=O)C=CCC(N)=O | C#C[CH-]C(=O)C=CCC(N)=O | 2.793 |
| C#CCC(C)C[N]C(C)=O | C#CCC(C)C[N-]C(C)=O | 2.850 |
| CC(=O)OC1=N[N]C(C)=C1 | CC(=O)Oc1cc(C)[n-]n1 | 3.014 |
| C#CCC(=O)C=CCC([NH])=O | C#CCC(=O)C=CCC([NH-])=O | 3.322 |
| [C]#CCC(C)CNC(C)=O | [C-]#CCC(C)CNC(C)=O | 3.503 |
| [C]#CCC(=O)C=CCC(N)=O | [C-]#CCC(=O)C=CCC(N)=O | 3.532 |
| [O]P(=O)(O)OC=CC(F)F | O=P([O-])(O)OC=CC(F)F | 4.972 |